Computed tautomers (gas phase, 298.15 K, ±0.3 to 0.7 kcal/mol)

tautomer A: tautomer B | ΔH (A to B) (kcal/mol) | ΔG (A to B) (kcal/mol) | B at equilibrium (%)
COCC1C(=O)NC(=O)C1C(=O)OC: COCC1C(O)=NC(=O)C1=C(O)OC | 27.5 | 28.1 | <1
COCC1C(=O)NC(=O)C1C(=O)OC: COCC1=C(O)NC(=O)C1C(=O)OC | 21.8 | 21.2 | <1
COCC1C(=O)NC(=O)C1C(=O)OC: COCC1C(=O)NC(=O)C1=C(O)OC | 10.1 | 10.7 | <1
COCC1C(=O)NC(=O)C1C(=O)OC: COCC1=C(O)N=C(O)C1=C(O)OC | 40.0 | 40.9 | <1
CC(Oc1ncnc(N)n1)S(N)(=O)=O: CC(Oc1nc(=N)nc[nH]1)S(N)(=O)=O | 20.5 | 21.1 | <1
CC(Oc1ncnc(N)n1)S(N)(=O)=O: CC(Oc1nc[nH]c(=N)n1)S(N)(=O)=O | 15.5 | 15.9 | <1
CC(Oc1ncnc(N)n1)S(N)(=O)=O: CC(Oc1ncnc(=N)[nH]1)S(N)(=O)=O | 16.1 | 16.3 | <1
CC(=O)OCC(=O)NCc1ccc(F)cc1: C=C(O)OCC(=O)NCc1ccc(F)cc1 | 25.1 | 25.6 | <1
CC(=O)OCC(=O)NCc1ccc(F)cc1: C=C(O)OCC(O)=NCc1ccc(F)cc1 | 40.5 | 41.1 | <1
CC(=O)OCC(=O)NCc1ccc(F)cc1: CC(=O)OCC(O)=NCc1ccc(F)cc1 | 15.8 | 15.9 | <1
CC(=O)OCC(=O)NCc1ccc(F)cc1: C=C(O)OC=C(O)NCc1ccc(F)cc1 | 50.3 | 50.6 | <1
C=CCCN(C=O)CNC(C)=O: C=CCCN(C=O)CNC(=C)O | 26.5 | 27.9 | <1
C=CCCN(C=O)CNC(C)=O: C=CCCN(C=O)CN=C(C)O | 11.7 | 13.3 | <1
CN(C)C(CCCl)C(=O)O: CN(C)C(CCCl)=C(O)O | 19.4 | 18.2 | <1
C=CC(=C)C(C)=O: C=CC(=C)C(=C)O | 10.9 | 11.5 | <1
COCS(=O)(=O)NCC(C)=O: C=C(O)CNS(=O)(=O)COC | 13.1 | 13.3 | <1
COCS(=O)(=O)NCC(C)=O: COCS(=O)(=O)NC=C(C)O | 8.8 | 8.9 | <1
NC(=O)c1cc(=O)cco1: N=C(O)c1cc(=O)cco1 | 11.6 | 12.1 | <1
CSc1cccnc1OC(C)=O: C=C(O)Oc1ncccc1SC | 21.0 | 21.9 | <1
CC(=O)Nc1ncccc1C=O: C=C(O)N=C1N=CC=CC1C=O | 51.2 | 50.8 | <1
CC(=O)Nc1ncccc1C=O: CC(=O)N=c1[nH]cccc1C=O | 7.0 | 6.3 | <1
CC(=O)Nc1ncccc1C=O: C=C(O)Nc1ncccc1C=O | 15.4 | 16.0 | <1